Distorted molecules, calculated positions (bohr) and forces (hartree/bohr, ±0.00018). Atoms in the order of the SMILES, hydrogens last

**O=C(S)C(=O)Cl**

Energy above the relaxed shape: 0.1034 hartree

atom  x (bohr)  y (bohr)  z (bohr)  Fx (hartree/bohr)  Fy (hartree/bohr)  Fz (hartree/bohr)
O1    0.106     -3.534    -0.823    -0.0494            0.1222             0.0294
C2    -0.663    -1.180    -0.195    0.0797             -0.1305            -0.0252
S3    -3.722    -0.159    -0.070    -0.0019            -0.0277            -0.0106
C4    1.777     0.756     0.531     -0.2675            0.1417             0.0176
O5    0.843     3.031     0.989     0.0751             -0.0924            -0.0112
Cl6   4.189     -0.575    0.080     0.1609             -0.0571            -0.0157
H7    -2.690    1.812     0.873     0.0031             0.0439             0.0157

**N#CC[C@@H]1C=CCC[C@@H]1c1ccc([N+](=O)[O-])cc1**

Energy above the relaxed shape: 0.2416 hartree

atom  x (bohr)  y (bohr)  z (bohr)  Fx (hartree/bohr)  Fy (hartree/bohr)  Fz (hartree/bohr)
N1    3.009     4.925     3.097     0.0185             0.0816             -0.0110
C2    2.386     2.905     3.301     -0.0143            -0.1330            0.0289
C3    1.878     -0.028    3.788     -0.1059            0.1071             -0.0161
C4    2.649     -1.650    1.686     0.0287             0.0571             -0.0562
C5    5.506     -1.819    1.729     0.0012             0.0467             -0.1146
C6    6.722     -0.893    -0.552    0.0424             -0.0395            0.0714
C7    5.704     0.183     -2.936    -0.0709            0.0096             0.0606
C8    2.899     1.022     -2.463    -0.0024            0.0108             0.0120
C9    1.366     -1.180    -1.099    -0.0123            0.1758             0.1164
C10   -1.487    -0.429    -0.709    0.0167             -0.0634            -0.0338
C11   -2.315    1.947     -0.912    -0.0063            0.0523             0.0256
C12   -4.879    2.447     -0.450    -0.0543            -0.0920            -0.0049
C13   -6.558    0.252     -0.142    0.0432             -0.0115            -0.0106
N14   -9.332    0.710     -0.007    0.0843             -0.1000            0.0340
O15   -10.618   -1.067    0.588     -0.0245            -0.0388            -0.0025
O16   -9.954    2.756     -0.065    -0.0551            0.1483             -0.0187
C17   -5.658    -2.556    -0.124    0.0622             0.2943             -0.0184
C18   -3.327    -2.519    -0.620    0.1855             -0.0514            -0.0131
H19   2.525     -0.570    5.560     0.0196             -0.0056            0.0297
H20   -0.553    0.154     4.119     0.0683             -0.0147            -0.0126
H21   1.924     -3.253    2.232     -0.0358            -0.1004            0.0248
H22   6.305     -2.388    3.486     0.0169             -0.0037            0.0024
H23   8.896     -0.957    -0.683    -0.0339            -0.0025            0.0128
H24   6.803     1.654     -3.589    0.0245             0.0393             -0.0042
H25   5.682     -0.997    -4.453    0.0019             -0.0489            -0.0388
H26   2.843     2.811     -1.328    0.0047             -0.0192            -0.0069
H27   1.962     1.551     -4.228    0.0006             -0.0064            -0.0012
H28   1.765     -2.580    -2.100    0.0164             -0.1352            -0.0835
H29   -1.093    3.625     -0.977    -0.0012            -0.0130            -0.0059
H30   -5.857    4.161     -0.639    -0.0021            0.0247             0.0011
H31   -6.890    -3.633    0.068     -0.1893            -0.1900            0.0285
H32   -2.151    -4.348    -0.828    -0.0273            0.0216             0.0047